Tautomers, computed (isolated molecules, 298.15 K, ±0.3 kcal/mol)

tautomer A         tautomer B         ΔH (A to B) (kcal/mol)  ΔG (A to B) (kcal/mol)  B at equilibrium (%)
O=NC(S)CCc1ccccc1  ONC(=S)CCc1ccccc1  -21.1                   -20.1                   >99
O=NC(S)CCc1ccccc1  ONC(S)=CCc1ccccc1  -3.0                    -2.9                    >99
O=NC(S)CCc1ccccc1  ON=C(S)CCc1ccccc1  -20.2                   -19.6                   >99
O=NC(S)C[SiH3]     ONC(=S)C[SiH3]     -21.0                   -20.3                   >99
O=NC(S)C[SiH3]     ONC(S)=C[SiH3]     -5.9                    -4.9                    >99
O=NC(S)C[SiH3]     ON=C(S)C[SiH3]     -21.1                   -20.6                   >99
O=NCCC(=O)O        ON=CC=C(O)O        -1.3                    -0.6                    75
O=NCCC(=O)O        O=C(O)CC=NO        -14.3                   -14.7                   >99
O=NCCC(=O)O        O=NCC=C(O)O        23.0                    23.7                    <1
O=NCCC(=O)O        O=C(O)C=CNO        -7.7                    -7.2                    >99
O=NCCC1CC1         ON=CCC1CC1         -15.4                   -15.1                   >99
O=NCCC1CCC1        ON=CCC1CCC1        -15.4                   -15.2                   >99
O=NCCC1CO1         ON=CCC1CO1         -15.1                   -15.0                   >99